Relaxed molecules: computed positions (Å); atoms in no particular order

atom,x (Å),y (Å),z (Å)
C1,2.49,0.73,-1.02
C2,0.40,0.18,-2.15
B3,-0.92,-1.42,1.05
C4,-1.43,1.80,2.35
H5,0.97,0.66,1.20
H6,1.31,-0.98,-0.63
H7,0.23,-2.76,1.95
F8,3.23,0.64,0.15
H9,-0.41,2.18,2.32
H10,2.38,1.80,-1.25
H11,-2.11,2.26,3.05
H12,0.36,-1.86,-2.66
H13,0.22,1.78,0.07
H14,0.11,1.19,-2.46
O15,0.25,-1.87,1.61
C16,-1.84,0.82,1.55
H17,-2.87,0.48,1.63
H18,-0.44,-0.71,-3.87
C19,0.36,0.72,0.30
O20,-2.05,-2.19,0.94
C21,0.09,-0.85,-2.94
C22,-1.00,0.07,0.55
C23,1.14,0.07,-0.85
H24,3.07,0.25,-1.81
H25,-1.57,0.05,-0.39
H26,-1.98,-3.07,1.31

Bonds of each atom but hydrogen, with their lengths:
C1: F8 1.39, H10 1.10, C23 1.51, H24 1.09
C2: H14 1.10, C21 1.33, C23 1.50
B3: O15 1.37, O20 1.37, C22 1.57
C4: H9 1.09, H11 1.08, C16 1.33
F8: C1 1.39
O15: B3 1.37, H7 0.95
C16: C4 1.33, H17 1.09, C22 1.51
C19: H5 1.09, H13 1.09, C22 1.53, C23 1.53
O20: B3 1.37, H26 0.96
C21: C2 1.33, H12 1.08, H18 1.08
C22: B3 1.57, C16 1.51, C19 1.53, H25 1.10
C23: C1 1.51, C2 1.50, H6 1.09, C19 1.53

Double bonds: C2=C21, C4=C16

SMILES: C=C[C@@H](CF)C[C@H](C=C)B(O)O

Atoms in the order of the SMILES: C21, C2, C23, C1, F8, C19, C22, C16, C4, B3, O15, O20

---

atom,x (Å),y (Å),z (Å)
H1,0.09,1.60,-0.74
C2,4.61,1.93,0.02
H3,-0.56,-1.28,-1.52
H4,5.65,2.15,-0.09
C5,-0.85,-0.30,-1.15
C6,1.41,0.05,-0.07
H7,3.68,3.81,0.79
C8,-1.47,-0.47,0.22
C9,2.62,0.91,0.02
O10,-3.92,0.25,-0.58
H11,-0.95,-1.14,2.19
C12,3.93,0.70,-0.27
C13,-0.48,-1.04,1.22
C14,-4.79,-1.98,-0.32
C15,0.38,0.60,-1.06
H16,0.47,0.84,1.70
H17,-1.86,0.49,0.57
H18,1.48,-0.57,2.00
C19,0.75,-0.14,1.31
C20,-3.75,-0.90,-0.27
H21,0.84,0.71,-2.04
H22,-1.58,0.12,-1.83
H23,-0.19,-2.04,0.89
C24,3.65,2.79,0.46
O25,-2.57,-1.40,0.16
H26,4.35,-0.21,-0.64
O27,2.43,2.18,0.47
H28,1.74,-0.93,-0.43
H29,-4.47,-2.77,-1.00
H30,-5.73,-1.55,-0.65
H31,-4.91,-2.42,0.67

Bonds of each atom but hydrogen, with their lengths:
C2: H4 1.07, C12 1.44, C24 1.36
C5: H3 1.09, C8 1.51, C15 1.53, H22 1.08
C6: C9 1.49, C15 1.53, C19 1.54, H28 1.09
C8: C5 1.51, C13 1.52, H17 1.09, O25 1.44
C9: C6 1.49, C12 1.36, O27 1.36
O10: C20 1.20
C12: C2 1.44, C9 1.36, H26 1.07
C13: C8 1.52, H11 1.08, C19 1.53, H23 1.09
C14: C20 1.50, H29 1.09, H30 1.09, H31 1.09
C15: H1 1.09, C5 1.53, C6 1.53, H21 1.09
C19: C6 1.54, C13 1.53, H16 1.09, H18 1.09
C20: O10 1.20, C14 1.50, O25 1.35
C24: C2 1.36, H7 1.07, O27 1.36
O25: C8 1.44, C20 1.35
O27: C9 1.36, C24 1.36

Double bond: O10=C20
Aromatic bonds: C2:C12, C2:C24, C9:C12, C9:O27, C24:O27

SMILES: CC(=O)O[C@H]1CC[C@H](c2ccco2)CC1

Atoms in the order of the SMILES: C14, C20, O10, O25, C8, C13, C19, C6, C9, C12, C2, C24, O27, C15, C5

---

atom,x (Å),y (Å),z (Å)
H1,-0.86,-3.98,-2.94
H2,0.54,-3.19,-3.65
H3,-2.68,0.83,3.07
H4,1.87,0.87,1.96
C5,-0.50,2.27,-0.02
C6,2.26,2.10,0.26
H7,1.95,-1.19,-2.20
H8,-0.09,3.49,-1.75
C9,1.70,2.84,-0.78
C10,-2.03,1.37,2.39
C11,-1.19,-1.85,0.80
H12,-2.01,-2.85,-0.79
C13,0.04,1.54,1.04
P14,0.45,-2.83,-1.25
C15,0.33,2.92,-0.93
Cl16,2.74,3.64,-1.91
C17,-1.09,-2.47,-0.37
H18,-1.57,2.31,-0.15
H19,-2.15,-1.69,1.30
H20,0.51,-0.40,3.11
H21,-0.90,-2.23,-3.23
C22,-0.41,-0.48,2.53
C23,1.14,-1.14,-1.47
H24,3.33,2.04,0.36
H25,0.38,-0.43,-1.82
C26,-0.27,-3.07,-2.93
H27,1.54,-0.78,-0.53
C28,-0.86,0.85,2.00
H29,-2.35,2.35,2.06
H30,-1.18,-0.90,3.18
O31,-0.10,-1.39,1.48
C32,1.43,1.45,1.16

Bonds of each atom but hydrogen, with their lengths:
C5: C13 1.40, C15 1.39, H18 1.08
C6: C9 1.39, H24 1.08, C32 1.39
C9: C6 1.39, C15 1.38, Cl16 1.73
C10: H3 1.08, C28 1.34, H29 1.08
C11: C17 1.33, H19 1.09, O31 1.36
C13: C5 1.40, C28 1.49, C32 1.40
P14: C17 1.81, C23 1.84, C26 1.84
C15: C5 1.39, H8 1.08, C9 1.38
Cl16: C9 1.73
C17: C11 1.33, H12 1.08, P14 1.81
C22: H20 1.09, C28 1.50, H30 1.09, O31 1.42
C23: H7 1.09, P14 1.84, H25 1.10, H27 1.08
C26: H1 1.08, H2 1.09, P14 1.84, H21 1.09
C28: C10 1.34, C13 1.49, C22 1.50
O31: C11 1.36, C22 1.42
C32: H4 1.08, C6 1.39, C13 1.40

Double bonds: C10=C28, C11=C17
Aromatic bonds: C5:C13, C5:C15, C6:C9, C6:C32, C9:C15, C13:C32

SMILES: C=C(CO/C=C\P(C)C)c1ccc(Cl)cc1

Atoms in the order of the SMILES: C10, C28, C22, O31, C11, C17, P14, C23, C26, C13, C32, C6, C9, Cl16, C15, C5

---

atom,x (Å),y (Å),z (Å)
C1,-1.12,0.99,-0.86
H2,-1.71,2.46,1.03
H3,2.35,-1.00,1.28
H4,-1.38,-0.83,1.23
H5,0.87,-3.53,0.30
C6,-1.07,2.25,-1.68
H7,2.13,-0.07,-0.20
H8,-2.02,0.40,-0.95
H9,0.09,-1.40,-0.73
H10,0.93,1.80,1.43
H11,2.51,-1.79,-0.29
O12,-1.48,1.61,1.42
H13,0.04,-0.32,2.11
C14,-0.38,-0.42,1.10
H15,-0.54,3.09,-1.26
H16,-1.93,2.49,-2.29
H17,0.63,-2.83,1.90
C18,0.47,-1.40,0.29
H19,-0.52,0.50,-2.93
O20,0.64,1.73,0.52
C21,-0.56,0.99,0.54
H22,0.83,1.14,-1.89
H23,-0.76,-3.11,0.85
C24,0.29,-2.80,0.87
C25,1.95,-1.04,0.26
C26,-0.23,1.06,-2.06

Bonds of each atom but hydrogen, with their lengths:
C1: C6 1.50, H8 1.08, C21 1.51, C26 1.50
C6: C1 1.50, H15 1.08, H16 1.08, C26 1.51
O12: H2 0.96, C21 1.42
C14: H4 1.09, H13 1.10, C18 1.53, C21 1.53
C18: H9 1.09, C14 1.53, C24 1.53, C25 1.52
O20: H10 0.96, C21 1.41
C21: C1 1.51, O12 1.42, C14 1.53, O20 1.41
C24: H5 1.09, H17 1.09, C18 1.53, H23 1.09
C25: H3 1.10, H7 1.09, H11 1.09, C18 1.52
C26: C1 1.50, C6 1.51, H19 1.07, H22 1.08

SMILES: CC(C)CC(O)(O)C1CC1

Atoms in the order of the SMILES: C24, C18, C25, C14, C21, O20, O12, C1, C26, C6